Conformers (calculated, isolated molecules, atoms numbered as in the SMILES, hydrogens last, from a machine-learned potential, ±0.1 kcal/mol)

COc1ccc(/C=C\N(C)CF)cc1

| conformer | shape | energy above the lowest (kcal/mol) |
| --- | --- | --- |
| 1 | C1-O2-C3-C4 0°; C5-C6-C7-C8 -23°; C7-C8-N9-C10 -60°; C8-N9-C11-F12 72° | 0.00 |
| 2 | C1-O2-C3-C4 0°; C5-C6-C7-C8 -158°; C7-C8-N9-C10 -162°; C8-N9-C11-F12 72° | 0.35 |
| 3 | C1-O2-C3-C4 1°; C5-C6-C7-C8 -106°; C7-C8-N9-C10 19°; C8-N9-C11-F12 -79° | 0.97 |
| 4 | C1-O2-C3-C4 -178°; C5-C6-C7-C8 113°; C7-C8-N9-C10 158°; C8-N9-C11-F12 84° | 1.75 |
| 5 | C1-O2-C3-C4 1°; C5-C6-C7-C8 -103°; C7-C8-N9-C10 -159°; C8-N9-C11-F12 -79° | 1.97 |

COc1ccc(/C=C\N(C)CO)cc1

| conformer | shape | energy above the lowest (kcal/mol) |
| --- | --- | --- |
| 1 | C1-O2-C3-C4 0°; C5-C6-C7-C8 -158°; C7-C8-N9-C10 -170°; C8-N9-C11-O12 67°; N9-C11-O12-H27 -74° | 0.00 |
| 2 | C1-O2-C3-C4 -1°; C5-C6-C7-C8 25°; C7-C8-N9-C10 -170°; C8-N9-C11-O12 67°; N9-C11-O12-H27 -73° | 0.04 |
| 3 | C1-O2-C3-C4 0°; C5-C6-C7-C8 149°; C7-C8-N9-C10 170°; C8-N9-C11-O12 147°; N9-C11-O12-H27 -70° | 0.50 |
| 4 | C1-O2-C3-C4 1°; C5-C6-C7-C8 -54°; C7-C8-N9-C10 -7°; C8-N9-C11-O12 -83°; N9-C11-O12-H27 66° | 0.60 |
| 5 | C1-O2-C3-C4 0°; C5-C6-C7-C8 -134°; C7-C8-N9-C10 10°; C8-N9-C11-O12 85°; N9-C11-O12-H27 -66° | 0.68 |

COc1ccc(CN(C)/C=C/C#N)cc1

| conformer | shape | energy above the lowest (kcal/mol) |
| --- | --- | --- |
| 1 | C1-O2-C3-C4 179°; C5-C6-C7-N8 -133°; C6-C7-N8-C9 61°; C7-N8-C10-C11 161° | 0.00 |
| 2 | C1-O2-C3-C4 0°; C5-C6-C7-N8 129°; C6-C7-N8-C9 -60°; C7-N8-C10-C11 -162° | 0.01 |
| 3 | C1-O2-C3-C4 179°; C5-C6-C7-N8 -61°; C6-C7-N8-C9 -60°; C7-N8-C10-C11 -158° | 0.01 |
| 4 | C1-O2-C3-C4 0°; C5-C6-C7-N8 63°; C6-C7-N8-C9 61°; C7-N8-C10-C11 158° | 0.02 |
| 5 | C1-O2-C3-C4 -180°; C5-C6-C7-N8 53°; C6-C7-N8-C9 64°; C7-N8-C10-C11 -161° | 0.22 |

COc1ccc(CN(C)/C=C/C2CC2)cc1

| conformer | shape | energy above the lowest (kcal/mol) |
| --- | --- | --- |
| 1 | C1-O2-C3-C4 180°; C5-C6-C7-N8 -74°; C6-C7-N8-C9 -61°; C7-N8-C10-C11 -143°; C10-C11-C12-C13 -147° | 0.00 |
| 2 | C1-O2-C3-C4 0°; C5-C6-C7-N8 -73°; C6-C7-N8-C9 -61°; C7-N8-C10-C11 -145°; C10-C11-C12-C13 -33° | 0.19 |
| 3 | C1-O2-C3-C4 0°; C5-C6-C7-N8 -43°; C6-C7-N8-C9 -59°; C7-N8-C10-C11 -151°; C10-C11-C12-C13 -148° | 0.32 |
| 4 | C1-O2-C3-C4 179°; C5-C6-C7-N8 129°; C6-C7-N8-C9 -58°; C7-N8-C10-C11 -150°; C10-C11-C12-C13 -34° | 0.44 |
| 5 | C1-O2-C3-C4 1°; C5-C6-C7-N8 117°; C6-C7-N8-C9 -58°; C7-N8-C10-C11 -149°; C10-C11-C12-C13 99° | 0.44 |

COc1ccc(CN(C)/C=C\C2CC2)cc1

| conformer | shape | energy above the lowest (kcal/mol) |
| --- | --- | --- |
| 1 | C1-O2-C3-C4 0°; C5-C6-C7-N8 140°; C6-C7-N8-C9 -70°; C7-N8-C10-C11 -64°; C10-C11-C12-C13 -163° | 0.00 |
| 2 | C1-O2-C3-C4 179°; C5-C6-C7-N8 -151°; C6-C7-N8-C9 74°; C7-N8-C10-C11 60°; C10-C11-C12-C13 166° | 0.06 |
| 3 | C1-O2-C3-C4 -179°; C5-C6-C7-N8 -77°; C6-C7-N8-C9 -62°; C7-N8-C10-C11 40°; C10-C11-C12-C13 124° | 1.23 |
| 4 | C1-O2-C3-C4 -180°; C5-C6-C7-N8 -54°; C6-C7-N8-C9 -59°; C7-N8-C10-C11 30°; C10-C11-C12-C13 -167° | 1.39 |
| 5 | C1-O2-C3-C4 -1°; C5-C6-C7-N8 -52°; C6-C7-N8-C9 -63°; C7-N8-C10-C11 -16°; C10-C11-C12-C13 -153° | 1.69 |

COc1ccc(CN(C)/C=C\CC#N)cc1

| conformer | shape | energy above the lowest (kcal/mol) |
| --- | --- | --- |
| 1 | C1-O2-C3-C4 180°; C5-C6-C7-N8 22°; C6-C7-N8-C9 73°; C7-N8-C10-C11 2°; C10-C11-C12-C13 -88° | 0.00 |
| 2 | C1-O2-C3-C4 179°; C5-C6-C7-N8 -22°; C6-C7-N8-C9 105°; C7-N8-C10-C11 40°; C10-C11-C12-C13 -98° | 0.16 |
| 3 | C1-O2-C3-C4 -179°; C5-C6-C7-N8 144°; C6-C7-N8-C9 -62°; C7-N8-C10-C11 -150°; C10-C11-C12-C13 75° | 0.22 |
| 4 | C1-O2-C3-C4 0°; C5-C6-C7-N8 125°; C6-C7-N8-C9 -62°; C7-N8-C10-C11 -155°; C10-C11-C12-C13 -89° | 0.37 |